# Enthalpies of homolysis (calculated, gas phase, 298.15 K, ±1.8 kJ/mol)

## NCNCBr

bond,radicals formed,enthalpy of homolysis (kJ/mol)
C-N,amino radical ([NH2]) + [CH2]NCBr,346.1
C-N,[CH2]N + [NH]CBr,349.6
C-N,[NH]CN + [CH2]Br,366.1
C-Br,[CH2]NCN + bromine atom ([Br]),288.4
N-H,[NH]CNCBr + hydrogen atom ([H]),423.5
C-H,N[CH]NCBr + hydrogen atom ([H]),384.4
N-H,NC[N]CBr + hydrogen atom ([H]),417.6
C-H,NCN[CH]Br + hydrogen atom ([H]),408.3

## CCCSCCC

bond,radicals formed,enthalpy of homolysis (kJ/mol)
C-C,methyl radical ([CH3]) + [CH2]CSCCC,370.2
C-C,ethyl radical ([CH2]C) + [CH2]SCCC,337.8
C-S,[CH2]CC + CCC[S],305.3
C-H,[CH2]CCSCCC + hydrogen atom ([H]),423.9
C-H,C[CH]CSCCC + hydrogen atom ([H]),407.5
C-H,CC[CH]SCCC + hydrogen atom ([H]),386.8

## C=CCCN

bond,radicals formed,enthalpy of homolysis (kJ/mol)
C-C,vinyl radical ([CH]=C) + [CH2]CN,423.0
C-C,allyl radical ([CH2]C=C) + [CH2]N,285.0
C-N,[CH2]CC=C + amino radical ([NH2]),361.1
C-H,[CH]=CCCN + hydrogen atom ([H]),464.9
C-H,C=[C]CCN + hydrogen atom ([H]),450.2
C-H,C=C[CH]CN + hydrogen atom ([H]),362.3
C-H,C=CC[CH]N + hydrogen atom ([H]),383.1
N-H,C=CCC[NH] + hydrogen atom ([H]),419.0

## C=CC=C(Br)C=O

bond,radicals formed,enthalpy of homolysis (kJ/mol)
C-C,vinyl radical ([CH]=C) + [CH]=C(Br)C=O,491.9
C-Br,C=CC=[C]C=O + bromine atom ([Br]),342.8
C-C,C=CC=[C]Br + formyl radical ([CH]=O),398.9
C-H,[CH]=CC=C(Br)C=O + hydrogen atom ([H]),468.4
C-H,C=[C]C=C(Br)C=O + hydrogen atom ([H]),403.0
C-H,C=C[C]=C(Br)C=O + hydrogen atom ([H]),432.4
C-H,C=CC=C(Br)[C]=O + hydrogen atom ([H]),374.6